# Computed electron affinities of radicals (gas phase, 298.15 K, machine-learned potential, ±2 kJ/mol)

| radical | anion | electron affinity (kJ/mol) |
| --- | --- | --- |
| [CH2]C(=O)NC(N)C(=O)OCS | [CH2-]C(=O)NC(N)C(=O)OCS | 187.4 |
| CC(=O)[N]C(N)C(=O)OCS | CC(=O)[N-]C(N)C(=O)OCS | 317.2 |
| CC(=O)N[C](N)C(=O)OCS | CC(=O)N[C-](N)C(=O)OCS | 144.6 |
| CC(=O)NC([NH])C(=O)OCS | CC(=O)NC([NH-])C(=O)OCS | 188.9 |
| CC(=O)NC(N)C(=O)OC[S] | CC(=O)NC(N)C(=O)OC[S-] | 254.1 |
| CC(=O)[N]C(N)C(=O)OC[N+](=O)[O-] | CC(=O)[N-]C(N)C(=O)OC[N+](=O)[O-] | 332.6 |
| CC(=O)N[C](N)C(=O)OC[N+](=O)[O-] | CC(=O)N[C-](N)C(=O)OC[N+](=O)[O-] | 170.6 |
| CC(=O)NC([NH])C(=O)OC[N+](=O)[O-] | CC(=O)NC([NH-])C(=O)OC[N+](=O)[O-] | 216.3 |
| [CH2]C(=O)NCOC(=O)C(C)N | [CH2-]C(=O)NCOC(=O)C(C)N | 192.5 |
| CC(=O)[N]COC(=O)C(C)N | CC(=O)[N-]COC(=O)C(C)N | 305.5 |
| C[C](N)C(=O)OCNC(C)=O | CC(=O)NCOC(=O)[C-](C)N | 128.1 |
| CC(=O)NCOC(=O)C(C)[NH] | CC(=O)NCOC(=O)C(C)[NH-] | 139.9 |